Computed conformers (isolated molecules, atoms numbered as in the SMILES, hydrogens last, machine-learned potential, ±0.4 kJ/mol):

O=C(/C=C/CCO)CO:

{"conformer": "1", "shape": "O1-C2-C3-C4 4°; C3-C4-C5-C6 110°; C4-C5-C6-O7 -65°; C5-C6-O7-H16 59°; O1-C2-C8-O9 0°; hydrogen bond O9-H···O1 2.02 Å", "relative_energy_kj_per_mol": 0.0}
{"conformer": "2", "shape": "O1-C2-C3-C4 -179°; C3-C4-C5-C6 -123°; C4-C5-C6-O7 -62°; C5-C6-O7-H16 178°; O1-C2-C8-O9 0°; hydrogen bond O9-H···O1 1.98 Å", "relative_energy_kj_per_mol": 0.7}

O=C(/C=C/CCc1ccccc1)CC1CC1:

{"conformer": "1", "shape": "O1-C2-C3-C4 -9°; C3-C4-C5-C6 105°; C4-C5-C6-C7 -65°; C5-C6-C7-C8 99°; O1-C2-C13-C14 118°", "relative_energy_kj_per_mol": 0.0}
{"conformer": "2", "shape": "O1-C2-C3-C4 -178°; C3-C4-C5-C6 -118°; C4-C5-C6-C7 -60°; C5-C6-C7-C8 -77°; O1-C2-C13-C14 -100°", "relative_energy_kj_per_mol": 2.2}
{"conformer": "3", "shape": "O1-C2-C3-C4 -177°; C3-C4-C5-C6 -111°; C4-C5-C6-C7 -58°; C5-C6-C7-C8 -77°; O1-C2-C13-C14 -4°", "relative_energy_kj_per_mol": 2.4}
{"conformer": "4", "shape": "O1-C2-C3-C4 179°; C3-C4-C5-C6 0°; C4-C5-C6-C7 179°; C5-C6-C7-C8 89°; O1-C2-C13-C14 4°", "relative_energy_kj_per_mol": 5.0}

O=C(/C=C/CCc1ccccc1)CCO:

{"conformer": "1", "shape": "O1-C2-C3-C4 179°; C3-C4-C5-C6 -118°; C4-C5-C6-C7 -60°; C5-C6-C7-C8 -76°; O1-C2-C13-C14 5°; hydrogen bond O15-H···O1 2.13 Å", "relative_energy_kj_per_mol": 0.0}
{"conformer": "2", "shape": "O1-C2-C3-C4 180°; C3-C4-C5-C6 -115°; C4-C5-C6-C7 61°; C5-C6-C7-C8 -101°; O1-C2-C13-C14 -5°; hydrogen bond O15-H···O1 2.12 Å", "relative_energy_kj_per_mol": 1.3}
{"conformer": "3", "shape": "O1-C2-C3-C4 0°; C3-C4-C5-C6 118°; C4-C5-C6-C7 179°; C5-C6-C7-C8 91°; O1-C2-C13-C14 4°; hydrogen bond O15-H···O1 2.15 Å", "relative_energy_kj_per_mol": 3.4}
{"conformer": "4", "shape": "O1-C2-C3-C4 178°; C3-C4-C5-C6 -9°; C4-C5-C6-C7 -66°; C5-C6-C7-C8 -53°; O1-C2-C13-C14 -4°; hydrogen bond O15-H···O1 2.12 Å", "relative_energy_kj_per_mol": 6.3}
{"conformer": "5", "shape": "O1-C2-C3-C4 13°; C3-C4-C5-C6 -106°; C4-C5-C6-C7 61°; C5-C6-C7-C8 -99°; O1-C2-C13-C14 -111°", "relative_energy_kj_per_mol": 7.5}

O=C(/C=C\CCc1ccccc1)CCO:

{"conformer": "1", "shape": "O1-C2-C3-C4 -36°; C3-C4-C5-C6 -102°; C4-C5-C6-C7 62°; C5-C6-C7-C8 70°; O1-C2-C13-C14 -11°; hydrogen bond O15-H···O1 2.09 Å", "relative_energy_kj_per_mol": 0.0}
{"conformer": "2", "shape": "O1-C2-C3-C4 -35°; C3-C4-C5-C6 -103°; C4-C5-C6-C7 62°; C5-C6-C7-C8 -112°; O1-C2-C13-C14 -11°; hydrogen bond O15-H···O1 2.09 Å", "relative_energy_kj_per_mol": 0.1}
{"conformer": "3", "shape": "O1-C2-C3-C4 15°; C3-C4-C5-C6 -87°; C4-C5-C6-C7 177°; C5-C6-C7-C8 -78°; O1-C2-C13-C14 -5°; hydrogen bond O15-H···O1 2.15 Å", "relative_energy_kj_per_mol": 2.5}
{"conformer": "4", "shape": "O1-C2-C3-C4 -14°; C3-C4-C5-C6 89°; C4-C5-C6-C7 59°; C5-C6-C7-C8 -97°; O1-C2-C13-C14 4°; hydrogen bond O15-H···O1 2.14 Å", "relative_energy_kj_per_mol": 3.7}
{"conformer": "5", "shape": "O1-C2-C3-C4 172°; C3-C4-C5-C6 -102°; C4-C5-C6-C7 76°; C5-C6-C7-C8 90°; O1-C2-C13-C14 5°; hydrogen bond O15-H···O1 2.12 Å", "relative_energy_kj_per_mol": 7.6}